Reaction energies, calculated (isolated molecules, 298.15 K, from a machine-learned potential, ±3 kJ/mol)

{"reaction": "C#CCC[N+](C)(C)[O-] + ClCl ⇌ C#CC(Cl)C[N+](C)(C)[O-] + Cl", "type": "chlorination of a saturated carbon", "delta_h_kj_per_mol": -105.8, "delta_g_kj_per_mol": -103.4}
{"reaction": "C#CCC[N+](C)(C)[O-] + [H][H] ⇌ C=CCC[N+](C)(C)[O-]", "type": "hydrogenation of the C#C bond to C=C", "delta_h_kj_per_mol": -167.8, "delta_g_kj_per_mol": -132.2}
{"reaction": "C=C(C)CC[N+](C)(C)[O-] + Cl ⇌ CC(C)(Cl)CC[N+](C)(C)[O-]", "type": "addition of hydrogen chloride to the C=C bond", "delta_h_kj_per_mol": -75.9, "delta_g_kj_per_mol": -28.2}
{"reaction": "C=C(C)CC[N+](C)(C)[O-] + [H][H] ⇌ CC(C)CC[N+](C)(C)[O-]", "type": "hydrogenation of the C=C bond", "delta_h_kj_per_mol": -118.1, "delta_g_kj_per_mol": -80.5}
{"reaction": "CC#CCC[N+](C)(C)[O-] + C ⇌ CC#CCC + C[N+](C)(C)[O-]", "type": "exchange of groups with methane", "delta_h_kj_per_mol": 17.7, "delta_g_kj_per_mol": 10.5}
{"reaction": "CC#CCC[N+](C)(C)[O-] + C ⇌ CC#CC + CC[N+](C)(C)[O-]", "type": "exchange of groups with methane", "delta_h_kj_per_mol": 8.5, "delta_g_kj_per_mol": 3.3}
{"reaction": "CC(=O)CC[N+](C)(C)[O-] + C ⇌ CC + C[N+](C)([O-])CCC=O", "type": "exchange of groups with methane", "delta_h_kj_per_mol": 44.8, "delta_g_kj_per_mol": 42.2}
{"reaction": "CC(=O)CC[N+](C)(C)[O-] + O ⇌ CC(O)(O)CC[N+](C)(C)[O-]", "type": "hydration of the carbonyl group", "delta_h_kj_per_mol": -46.3, "delta_g_kj_per_mol": 5.0}
{"reaction": "CC(C)(C)CC[N+](C)(C)[O-] + ClCl ⇌ CC(C)(CCl)CC[N+](C)(C)[O-] + Cl", "type": "chlorination of a saturated carbon", "delta_h_kj_per_mol": -123.7, "delta_g_kj_per_mol": -115.9}
{"reaction": "CC(C)(C)CC[N+](C)(C)[O-] + ClCl ⇌ CC(C)(C)CC[N+](C)([O-])CCl + Cl", "type": "chlorination of a saturated carbon", "delta_h_kj_per_mol": -124.2, "delta_g_kj_per_mol": -120.4}
{"reaction": "CCC[N+](C)(C)[O-] + C ⇌ CCC + C[N+](C)(C)[O-]", "type": "exchange of groups with methane", "delta_h_kj_per_mol": 16.9, "delta_g_kj_per_mol": 13.3}
{"reaction": "CCC[N+](C)(C)[O-] + ClCl ⇌ CCC[N+](C)([O-])CCl + Cl", "type": "chlorination of a saturated carbon", "delta_h_kj_per_mol": -123.9, "delta_g_kj_per_mol": -121.1}
{"reaction": "CC[N+](C)(C)[O-] + ClCl ⇌ CC(Cl)[N+](C)(C)[O-] + Cl", "type": "chlorination of a saturated carbon", "delta_h_kj_per_mol": -128.4, "delta_g_kj_per_mol": -125.1}
{"reaction": "CC[N+](C)(C)[O-] + ClCl ⇌ C[N+](C)([O-])CCCl + Cl", "type": "chlorination of a saturated carbon", "delta_h_kj_per_mol": -114.8, "delta_g_kj_per_mol": -112.4}
{"reaction": "CN(C)CC[N+](C)(C)[O-] + ClCl ⇌ CN(CCl)CC[N+](C)(C)[O-] + Cl", "type": "chlorination of a saturated carbon", "delta_h_kj_per_mol": -138.9, "delta_g_kj_per_mol": -133.8}
{"reaction": "CN(C)CC[N+](C)(C)[O-] + ClCl ⇌ CN(C)CC[N+](C)([O-])CCl + Cl", "type": "chlorination of a saturated carbon", "delta_h_kj_per_mol": -121.8, "delta_g_kj_per_mol": -119.1}